**Computed conformers of CN(C)[C@H](Nc1cc(S)c([C@@H](O)CO)cn1)c1nnno1 (isolated molecules, atoms numbered as in the SMILES, hydrogens last, ±0.004 eV)**

{"conformer": "1", "shape": "C1-N2-C4-N5 -161°; N2-C4-N5-C6 169°; C4-N5-C6-C7 -168°; C7-C8-S9-H31 2°; C8-C10-C11-O12 155°; hydrogen bond O12-H···O14 2.21 Å", "delta_e_ev": 0.000}
{"conformer": "2", "shape": "C1-N2-C4-N5 56°; N2-C4-N5-C6 113°; C4-N5-C6-C7 163°; C7-C8-S9-H31 6°; C8-C10-C11-O12 159°; hydrogen bond O12-H···O14 2.13 Å", "delta_e_ev": 0.034}
{"conformer": "3", "shape": "C1-N2-C4-N5 76°; N2-C4-N5-C6 179°; C4-N5-C6-C7 167°; C7-C8-S9-H31 -162°; C8-C10-C11-O12 -50°", "delta_e_ev": 0.062}
{"conformer": "4", "shape": "C1-N2-C4-N5 -71°; N2-C4-N5-C6 176°; C4-N5-C6-C7 168°; C7-C8-S9-H31 -159°; C8-C10-C11-O12 -52°; hydrogen bond O12-H···O14 2.17 Å", "delta_e_ev": 0.066}
{"conformer": "5", "shape": "C1-N2-C4-N5 167°; N2-C4-N5-C6 177°; C4-N5-C6-C7 168°; C7-C8-S9-H31 163°; C8-C10-C11-O12 161°; hydrogen bond O12-H···O14 2.22 Å", "delta_e_ev": 0.081}